Isomers, calculated (gas phase, 298.15 K)

**C9H15NO (±0.2 kcal/mol)**

isomer: relative enthalpy (kcal/mol)
C=C[C@H](C=O)C[C@@H](C=C)CN: 0.0
C=C[C@H](C=O)C[C@H](C=C)CN: 0.3

**C9H7F3OS (±0.2 kcal/mol)**

O=C[C@H](/C=C/C(F)(F)F)c1cccs1: 0.0
O=C[C@H](/C=C\C(F)(F)F)c1cccs1: 2.1

**C9H13NOS (±0.2 kcal/mol)**

C=C[C@H](S/C=C/C(N)=O)C(=C)C: 0.0
C=C[C@H](S/C=C\C(N)=O)C(=C)C: 1.7

**C10H10BrNO2 (±0.6 kcal/mol)**

CC(=O)c1cccc(NC(=O)CBr)c1: 0.0
CC(=O)[C@H](Br)NC(=O)c1ccccc1: 0.5
Nc1ccc(C(=O)CCC(=O)Br)cc1: 2.3
CO[C@](O)(Br)Cc1ccc(C#N)cc1: 19.9
COc1ccc([C@H]2C(=O)N[C@@H]2Br)cc1: 28.0
COc1ccc([C@H]2NC(=O)[C@@H]2Br)cc1: 30.0

**C8H11BrO (±0.2 kcal/mol)**

CC(=O)C/C=C/[C@H]1C[C@H]1Br: 0.0
CC(=O)C/C=C/[C@H]1C[C@@H]1Br: 0.0
CC(=O)C/C=C\[C@H]1C[C@@H]1Br: 0.3
CC(=O)C/C=C\[C@H]1C[C@H]1Br: 0.7

**C5H9NO2 (±0.4 kcal/mol)**

COC(=N)CC(C)=O: 0.0
CC(=O)N[C@H]1CCO1: 4.7
NC(CC=O)CC=O: 5.1
CC(=O)O[C@H]1N[C@H]1C: 8.3
CNC(=O)C[C@H]1CO1: 10.6
N#CCCCCOO: 56.9

**C6H9NO3 (±0.2 kcal/mol)**

NCC(=O)/C=C/CC(=O)O: 0.0
NCC(=O)/C=C\CC(=O)O: 0.2

**C5H11NO4S (±0.5 kcal/mol)**

CS(=O)(=O)C[C@H](O)CC(N)=O: 0.0
CS(=O)(=O)C[C@H](N)CC(=O)O: 1.5
CS(=O)(=O)CC(=O)NCCO: 9.0
CS(=O)(=O)CC(=O)OCCN: 15.4
CS(=O)(=O)COC(=O)CCN: 16.8
NCC/C=C/COS(=O)(=O)O: 20.7
COCC(=O)NCS(C)(=O)=O: 21.9
CS(=O)(=O)CCCC[N+](=O)[O-]: 74.5
C[C@H](C[N+](=O)[O-])CS(C)(=O)=O: 75.0
CS(=O)(=O)[C@H](CCCO)N=O: 79.2
COC[C@H](CS(C)(=O)=O)N=O: 84.4
COCC[C@H](N=O)S(C)(=O)=O: 88.1